## Calculated bond dissociation enthalpy by substituent (gas phase, 298.15 K, ±2 kJ/mol)

| substituent | molecule | product | bond dissociation enthalpy (kJ/mol) |
| --- | --- | --- | --- |
| isopropyl | CC(C)c1csc(C=O)n1 | CC(C)c1[c]sc(C=O)n1 + [H] | 494.4 |
| benzyl | O=Cc1nc(Cc2ccccc2)cs1 | O=Cc1nc(Cc2ccccc2)[c]s1 + [H] | 494.7 |
| acetoxy | CC(=O)Oc1csc(C=O)n1 | CC(=O)Oc1[c]sc(C=O)n1 + [H] | 495.5 |
| H | O=Cc1nccs1 | O=Cc1nc[c]s1 + [H] | 495.7 |
| nitro | O=Cc1nc([N+](=O)[O-])cs1 | O=Cc1nc([N+](=O)[O-])[c]s1 + [H] | 505.3 |

| substituent | molecule | product | bond dissociation enthalpy (kJ/mol) |
| --- | --- | --- | --- |
| isopropyl | CC(C)N(F)C(=O)O | CC(C)N(F)C([O])=O + [H] | 461.2 |
| bromo | O=C(O)N(F)Br | [O]C(=O)N(F)Br + [H] | 461.8 |
| phenoxy | O=C(O)N(F)Oc1ccccc1 | [O]C(=O)N(F)Oc1ccccc1 + [H] | 464.0 |
| silyl | O=C(O)N(F)[SiH3] | [O]C(=O)N(F)[SiH3] + [H] | 465.3 |
| H | O=C(O)NF | [O]C(=O)NF + [H] | 468.2 |